Geometry and vibrations (calculated, isolated molecules, Å, at the energy minimum):

CC(C)(C)/N=C\C=C/c1ccc(Cl)cc1, C13H16ClN

Vibrational wavenumbers, cm⁻¹: 21, 36, 52, 103, 112, 149, 180, 216, 227, 269, 274, 285, 296, 323, 372, 379, 392, 413, 422, 438, 492, 560, 609, 640, 671, 706, 732, 753, 785, 818, 844, 861, 895, 938, 941, 959, 962, 972, 990, 1001, 1034, 1057, 1058, 1084, 1121, 1127, 1200, 1205, 1242, 1247, 1268, 1274, 1312, 1335, 1393, 1400, 1402, 1427, 1429, 1453, 1481, 1490, 1491, 1507, 1509, 1522, 1529, 1606, 1637, 1650, 1682, 3035, 3040, 3044, 3096, 3110, 3114, 3120, 3125, 3131, 3137, 3150, 3182, 3196, 3213, 3213, 3216
Zero-point energy: 678 kJ/mol
Entropy at 298.15 K (vibrations below 60 cm^-1 counted as 60): 514.8 J/(mol K)
Rotational constants (GHz): 1.508, 0.184, 0.172

31
CC(C)(C)/N=C\C=C/c1ccc(Cl)cc1 C13H16ClN
H 2.02 2.04 -3.43
C 1.37 1.29 -3.00
H -4.10 0.18 1.42
H 3.23 -0.68 -3.00
H 2.71 1.17 0.20
C 3.38 0.07 -2.23
Cl -3.19 -3.51 4.40
H 0.42 1.77 -2.75
C -3.34 -0.46 1.85
H 4.03 0.86 -2.62
H -0.64 -2.72 3.43
H -0.56 1.67 -0.99
C -2.00 -0.27 1.48
C -1.39 -2.09 2.97
C -2.73 -2.27 3.29
H 1.40 2.21 -0.37
H 3.03 2.41 -1.02
C 2.04 0.65 -1.78
H -2.29 1.67 0.59
C -0.69 0.77 -0.40
C 0.13 -0.40 -0.71
C 2.30 1.67 -0.68
N 1.26 -0.50 -1.32
C -1.66 0.79 0.53
H 0.01 -0.93 1.86
H 3.88 -0.41 -1.38
H -4.75 -1.60 3.01
C -3.71 -1.45 2.74
C -1.03 -1.09 2.08
H -0.31 -1.35 -0.41
H 1.17 0.53 -3.75

CC(C)(C)/N=C\C=C\c1ccc(Cl)cc1, C13H16ClN

Vibrational wavenumbers, cm⁻¹: 18, 41, 50, 62, 151, 153, 164, 211, 214, 243, 262, 272, 293, 320, 365, 385, 398, 398, 414, 435, 499, 500, 580, 640, 668, 717, 720, 742, 826, 835, 854, 875, 898, 938, 939, 947, 962, 964, 981, 1002, 1032, 1057, 1058, 1120, 1124, 1135, 1199, 1230, 1245, 1261, 1267, 1285, 1316, 1329, 1346, 1400, 1401, 1420, 1431, 1443, 1480, 1490, 1492, 1507, 1508, 1522, 1531, 1610, 1640, 1660, 1680, 3035, 3040, 3044, 3069, 3112, 3113, 3120, 3125, 3132, 3133, 3137, 3182, 3191, 3213, 3214, 3228
Zero-point energy: 677 kJ/mol
Entropy at 298.15 K (vibrations below 60 cm^-1 counted as 60): 520.6 J/(mol K)
Rotational constants (GHz): 1.695, 0.164, 0.155

31
CC(C)(C)/N=C\C=C\c1ccc(Cl)cc1 C13H16ClN
H 0.86 -0.02 2.54
C 0.48 -1.94 1.62
C 0.09 -2.69 0.51
H 0.67 2.08 1.75
H -1.26 4.56 -1.38
H -2.46 2.44 -0.81
C 0.82 -4.01 2.85
Cl 0.38 -6.45 1.80
H 1.10 -4.53 3.76
H 1.15 -2.05 3.65
H -0.25 -4.66 -0.30
H -1.73 0.87 -1.14
H 1.61 2.32 -2.19
C 0.53 -0.48 1.61
C 0.63 1.83 -2.28
C -1.77 1.91 -1.46
H -0.89 3.97 -3.01
C 0.42 -4.73 1.73
H -2.16 1.93 -2.47
C 0.22 0.33 0.59
C 0.05 -4.08 0.56
C -0.39 2.58 -1.42
H 0.75 0.79 -1.99
N 0.08 2.75 -0.04
C 0.32 1.78 0.75
C 0.84 -2.62 2.78
H 0.33 1.86 -3.32
H -0.20 -2.20 -0.41
C -0.54 4.00 -1.98
H 0.42 4.51 -1.94
H -0.11 -0.08 -0.35

CC(C)/C=C/C=N\[C@H]1CO1, C8H13NO

Vibrational wavenumbers, cm⁻¹: 32, 45, 93, 105, 154, 204, 228, 263, 297, 304, 371, 423, 453, 502, 574, 720, 791, 851, 860, 865, 934, 965, 967, 976, 978, 1010, 1077, 1110, 1129, 1133, 1154, 1173, 1196, 1211, 1272, 1292, 1327, 1348, 1364, 1401, 1403, 1420, 1443, 1494, 1497, 1509, 1517, 1528, 1673, 1705, 3030, 3032, 3044, 3094, 3103, 3107, 3111, 3115, 3120, 3122, 3144, 3214, 3217
Zero-point energy: 519 kJ/mol
Entropy at 298.15 K (vibrations below 60 cm^-1 counted as 60): 436.2 J/(mol K)
Rotational constants (GHz): 3.138, 0.516, 0.495

23
CC(C)/C=C/C=N\[C@H]1CO1 C8H13NO
C -1.43 2.71 -1.49
H 0.15 -2.99 -1.07
H 1.13 -2.29 2.51
H 1.70 -1.21 -0.30
H -0.66 4.71 -2.01
H 1.52 -3.70 -0.21
H -0.62 4.29 -0.22
C -1.67 1.02 0.13
H -2.30 0.61 0.92
C -0.71 3.95 -1.24
N -2.13 2.06 -0.45
C 1.04 -1.69 0.43
C 1.78 -1.82 1.76
C 0.64 -3.07 -0.10
O 0.00 2.74 -1.54
C -0.43 0.29 -0.10
C -0.18 -0.83 0.59
H -0.90 -1.16 1.33
H -0.05 -3.56 0.59
H 0.27 0.65 -0.85
H 2.66 -2.44 1.65
H -1.90 2.57 -2.46
H 2.09 -0.85 2.14

CC(C)/C=C\C=N/[C@H]1CO1, C8H13NO

Vibrational wavenumbers, cm⁻¹: 24, 36, 49, 130, 174, 213, 229, 254, 305, 325, 368, 403, 467, 571, 606, 727, 786, 809, 837, 856, 932, 949, 959, 974, 976, 1020, 1061, 1091, 1117, 1134, 1153, 1172, 1195, 1199, 1283, 1293, 1336, 1342, 1399, 1401, 1416, 1423, 1462, 1494, 1497, 1509, 1517, 1528, 1659, 1697, 3030, 3031, 3069, 3103, 3109, 3115, 3118, 3120, 3124, 3135, 3141, 3214, 3226
Zero-point energy: 520 kJ/mol
Entropy at 298.15 K (vibrations below 60 cm^-1 counted as 60): 435.2 J/(mol K)
Rotational constants (GHz): 3.646, 0.516, 0.504

23
CC(C)/C=C\C=N/[C@H]1CO1 C8H13NO
C -1.30 -2.42 1.16
H 0.98 0.20 -1.51
H -2.03 -2.65 1.94
H -0.13 1.18 1.24
O 2.90 1.29 -1.36
C -1.58 -1.05 0.55
C 0.53 1.22 0.37
H -1.38 -3.20 0.40
C -0.59 -0.79 -0.55
H -3.13 -1.73 -0.80
C -3.00 -0.99 -0.01
H -0.31 -2.47 1.60
C 2.28 2.39 -0.69
H -3.73 -1.20 0.77
H 2.00 3.21 -1.34
H 4.44 2.71 -0.99
H -0.65 -1.49 -1.37
H 4.00 1.63 0.43
H -3.22 -0.01 -0.43
C 0.34 0.18 -0.64
N 1.36 2.19 0.37
C 3.70 2.11 -0.49
H -1.48 -0.30 1.33